Bonds broken and formed (calculated, gas phase, 298.15 K, bond dissociation enthalpies in kJ/mol, machine-learned potential, ±3 kJ/mol)

CN(c1nccc(CN)n1)c1nnc[nH]1 + chloromethane, CCl → methane, C + NCc1ccnc(N(CCl)c2nnc[nH]2)n1; broken H-C in CN(c1nccc(CN)n1)c1nnc[nH]1 400.9, C-Cl in chloromethane, CCl 349.7; formed H-C in methane, C 438.0, C-Cl in NCc1ccnc(N(CCl)c2nnc[nH]2)n1 331.5; ΔH 750.6 - 769.5 = -18.9 kJ/mol